Computed conformers (gas phase, atoms numbered as in the SMILES, hydrogens last, machine-learned potential, ±0.4 kJ/mol):

CC(=O)CC(=O)C(=O)C(N)=O

conformer: shape, energy above the lowest (kJ/mol)
1: C1-C2-C4-C5 166°; C2-C4-C5-O6 149°; C4-C5-C7-O8 144°; C5-C7-C9-N10 176°; C7-C9-N10-H17 179°, 0.00
2: C1-C2-C4-C5 -169°; C2-C4-C5-O6 142°; C4-C5-C7-O8 139°; C5-C7-C9-N10 175°; C7-C9-N10-H17 0°, 0.07
3: C1-C2-C4-C5 152°; C2-C4-C5-O6 -138°; C4-C5-C7-O8 70°; C5-C7-C9-N10 -172°; C7-C9-N10-H17 -175°, 6.32

CC(=O)CC(=O)C(=O)CN

1: C1-C2-C4-C5 -170°; C2-C4-C5-O6 -119°; C4-C5-C7-O8 24°; C5-C7-C9-N10 179°; C7-C9-N10-H18 -61°, 0.00
2: C1-C2-C4-C5 -171°; C2-C4-C5-O6 -116°; C4-C5-C7-O8 20°; C5-C7-C9-N10 -168°; C7-C9-N10-H18 -153°, 2.85
3: C1-C2-C4-C5 170°; C2-C4-C5-O6 116°; C4-C5-C7-O8 -22°; C5-C7-C9-N10 -173°; C7-C9-N10-H18 -31°, 5.11

CC(=O)CC(=O)C(=O)O

1: C1-C2-C4-C5 159°; C2-C4-C5-O6 113°; C4-C5-C7-O8 -6°; C5-C7-O9-H15 0°; hydrogen bond O9-H···O6 2.06 Å, 0.00
2: C1-C2-C4-C5 -75°; C2-C4-C5-O6 3°; C4-C5-C7-O8 -2°; C5-C7-O9-H15 0°; hydrogen bond O9-H···O6 2.04 Å, 7.02
3: C1-C2-C4-C5 25°; C2-C4-C5-O6 -111°; C4-C5-C7-O8 -4°; C5-C7-O9-H15 1°; hydrogen bond O9-H···O6 2.04 Å, 9.56
4: C1-C2-C4-C5 -171°; C2-C4-C5-O6 -118°; C4-C5-C7-O8 19°; C5-C7-O9-H15 -180°, 9.86
5: C1-C2-C4-C5 -72°; C2-C4-C5-O6 2°; C4-C5-C7-O8 -3°; C5-C7-O9-H15 -180°, 16.30

CC(=O)CC(=O)C(=O)[SiH3]

1: C1-C2-C4-C5 -174°; C2-C4-C5-O6 -114°; C4-C5-C7-O8 18°, 0.00
2: C1-C2-C4-C5 -179°; C2-C4-C5-O6 -115°; C4-C5-C7-O8 28°, 4.69
3: C1-C2-C4-C5 -77°; C2-C4-C5-O6 7°; C4-C5-C7-O8 -2°, 5.99
4: C1-C2-C4-C5 75°; C2-C4-C5-O6 0°; C4-C5-C7-O8 5°, 6.00
5: C1-C2-C4-C5 38°; C2-C4-C5-O6 -92°; C4-C5-C7-O8 0°, 10.19

CC(=O)CC(=O)C(=O)c1ccc(C)cc1

1: C1-C2-C4-C5 170°; C2-C4-C5-O6 121°; C4-C5-C7-O8 -35°; C5-C7-C9-C10 -15°, 0.00
2: C1-C2-C4-C5 -167°; C2-C4-C5-O6 -122°; C4-C5-C7-O8 34°; C5-C7-C9-C10 16°, 0.03
3: C1-C2-C4-C5 -169°; C2-C4-C5-O6 -122°; C4-C5-C7-O8 36°; C5-C7-C9-C10 16°, 0.03
4: C1-C2-C4-C5 177°; C2-C4-C5-O6 120°; C4-C5-C7-O8 -36°; C5-C7-C9-C10 167°, 0.17
5: C1-C2-C4-C5 179°; C2-C4-C5-O6 117°; C4-C5-C7-O8 -37°; C5-C7-C9-C10 167°, 0.26

CC(=O)NC(=O)C(=O)B(O)O

1: C1-C2-N4-C5 0°; C2-N4-C5-O6 0°; N4-C5-C7-O8 0°; C5-C7-B9-O10 -180°; C7-B9-O10-H16 0°; hydrogen bond O11-H···O6 1.97 Å, 0.00
2: C1-C2-N4-C5 -1°; C2-N4-C5-O6 0°; N4-C5-C7-O8 -178°; C5-C7-B9-O10 -1°; C7-B9-O10-H16 180°; hydrogen bond N4-H···O10 1.98 Å; hydrogen bond O11-H···O8 2.26 Å, 24.77
3: C1-C2-N4-C5 0°; C2-N4-C5-O6 -1°; N4-C5-C7-O8 -1°; C5-C7-B9-O10 92°; C7-B9-O10-H16 179°, 29.90
4: C1-C2-N4-C5 -173°; C2-N4-C5-O6 -156°; N4-C5-C7-O8 49°; C5-C7-B9-O10 168°; C7-B9-O10-H16 1°; hydrogen bond O11-H···O6 2.18 Å, 30.29
5: C1-C2-N4-C5 -1°; C2-N4-C5-O6 0°; N4-C5-C7-O8 165°; C5-C7-B9-O10 34°; C7-B9-O10-H16 178°; hydrogen bond N4-H···O10 2.00 Å, 55.99